# Calculated enthalpies of isomers (gas phase, 298.15 K, ±0.4 kcal/mol)

## C6H8ClNO

{"isomer": "C#CC/N=C(\\CCl)OC", "delta_h_relative_to_the_lowest_isomer_listed_kcal_per_mol": 37.4}
{"isomer": "CC#CCOC(=N)CCl", "delta_h_relative_to_the_lowest_isomer_listed_kcal_per_mol": 24.5}
{"isomer": "CN(C)c1ccc(Cl)o1", "delta_h_relative_to_the_lowest_isomer_listed_kcal_per_mol": 5.6}
{"isomer": "C=C(C)C[C@@](O)(Cl)C#N", "delta_h_relative_to_the_lowest_isomer_listed_kcal_per_mol": 0.0}

## C16H30N3O2PS

{"isomer": "CP(C)[C@@H]1C[C@@H]2CCN[C@]2(CC(=O)N2CCCOC2)C[C@@H](N)S1", "delta_h_relative_to_the_lowest_isomer_listed_kcal_per_mol": 3.5}
{"isomer": "CP(C)[C@@H]1C[C@@H]2CCN[C@]2(CC(=O)N2CCCOC2)C[C@H](N)S1", "delta_h_relative_to_the_lowest_isomer_listed_kcal_per_mol": 3.3}
{"isomer": "CP(C)[C@@H]1C[C@H]2CCN[C@@]2(CC(=O)N2CCCOC2)C[C@H](N)S1", "delta_h_relative_to_the_lowest_isomer_listed_kcal_per_mol": 2.4}
{"isomer": "CP(C)[C@@H]1C[C@@H]2CCN[C@@]2(CC(=O)N2CCCOC2)C[C@@H](N)S1", "delta_h_relative_to_the_lowest_isomer_listed_kcal_per_mol": 0.0}